**Geometry, computed (isolated molecules, Å, at the energy minimum)**

30
C12H13NO4
H -2.8541 3.5563 -2.1488
H 0.4632 -2.7224 -0.9792
C 2.9140 -1.2443 1.9051
C 1.1829 -3.3827 -0.4958
H 1.1094 -2.4072 1.8338
H 0.6654 -4.0083 0.2346
N -4.6924 2.6309 -0.4712
H 4.4567 -2.3205 0.9697
H 1.3313 1.5651 -1.5755
C 4.1853 -1.5790 1.7062
H 4.9728 -1.1163 2.2823
H 2.4776 -0.1591 -0.4633
O -5.4049 2.0900 0.3630
H 1.6604 -4.0117 -1.2393
C -2.8428 1.2094 0.3013
H -3.5215 0.7776 1.0198
H -1.1605 0.0347 0.8877
C 1.4346 0.0195 -0.2393
O 0.8797 -0.8101 0.6809
H 2.6369 -0.5044 2.6450
C -0.6468 1.3735 -0.7167
C -2.4654 2.7899 -1.4974
C 0.7544 0.9936 -0.8610
C -3.2965 2.1973 -0.5589
H -0.4857 2.8248 -2.2923
C -1.1470 2.3726 -1.5657
O -5.0640 3.5094 -1.2370
C 1.7594 -1.8399 1.1606
O 2.2184 -2.6385 0.1309
C -1.5208 0.7998 0.2205

Structure: C=C[C@H](OC)O/C=C\c1ccc([N+](=O)[O-])cc1